Electron affinities of radicals (computed, isolated molecules, 298.15 K, ±2 kJ/mol)

radical	anion	electron affinity (kJ/mol)
CC(=O)OCN[CH]C(N)=O	CC(=O)OCN[CH-]C(N)=O	118
CC(=O)OCC(=O)O[CH]C#N	CC(=O)OCC(=O)O[CH-]C#N	182
C#CC1CC(NC([CH2])=O)CCC1=O	C#CC1CC(NC([CH2-])=O)CCC1=O	185
C#C[C]1CC(NC(C)=O)CCC1=O	C#C[C-]1CC(NC(C)=O)CCC1=O	213
[CH2]C(=O)OCC(=O)N=[N+]=[N-]	[CH2-]C(=O)OCC(=O)N=[N+]=[N-]	214
C#CC1CC(NC(C)=O)C[CH]C1=O	C#CC1CC(NC(C)=O)C[CH-]C1=O	216
CC(C)[CH]S(=O)(=O)NCC(F)(F)F	CC(C)[CH-]S(=O)(=O)NCC(F)(F)F	217
[CH2]C(=O)OCNCC(N)=O	[CH2-]C(=O)OCNCC(N)=O	222
O=C[C](O)C(O)c1ccc([N+](=O)[O-])cc1	O=C[C-](O)C(O)c1ccc([N+](=O)[O-])cc1	224
[CH2]C(=O)OCC(=O)OCC#N	[CH2-]C(=O)OCC(=O)OCC#N	228
CC(=O)O[CH]C(=O)OCC#N	CC(=O)O[CH-]C(=O)OCC#N	228
CC(=O)O[CH]C(=O)N=[N+]=[N-]	CC(=O)O[CH-]C(=O)N=[N+]=[N-]	234
[O]C1CNC1Cl	[O-]C1CNC1Cl	243
[CH2]C(=O)Nc1cc(C#N)on1	[CH2-]C(=O)Nc1cc(C#N)on1	246
C#CC1CC([N]C(C)=O)CCC1=O	C#CC1CC([N-]C(C)=O)CCC1=O	297
CC(=O)OCNCC([NH])=O	CC(=O)OCNCC([NH-])=O	311
CC(C)CS(=O)(=O)[N]CC(F)(F)F	CC(C)CS(=O)(=O)[N-]CC(F)(F)F	333
[O]C(c1ccc([N+](=O)[O-])cc1)C(O)C=O	O=CC(O)C([O-])c1ccc([N+](=O)[O-])cc1	344
[O]C(C=O)C(O)c1ccc([N+](=O)[O-])cc1	O=CC([O-])C(O)c1ccc([N+](=O)[O-])cc1	357
CC(=O)[N]c1cc(C#N)on1	CC(=O)[N-]c1cc(C#N)on1	358
[C]#CC1CC(NC(C)=O)CCC1=O	[C-]#CC1CC(NC(C)=O)CCC1=O	361
CCC(Br)CC([O])=O	CCC(Br)CC(=O)[O-]	369